Electron affinities of radicals, calculated (gas phase, 298.15 K, machine-learned potential, ±0.5 kcal/mol)

radical,anion,electron affinity (kcal/mol)
C[Si](C)(C)CC(=O)OCC[NH],C[Si](C)(C)CC(=O)OCC[NH-],29.2
C[Si](C)(C)COC(=O)C[CH]C#N,C[Si](C)(C)COC(=O)C[CH-]C#N,43.5
C[Si](C)(C)COC(=O)[CH]CC#N,C[Si](C)(C)COC(=O)[CH-]CC#N,52.2
C[Si](C)(C)[CH]C(=O)OCCN,C[Si](C)(C)[CH-]C(=O)OCCN,53.9
C[Si](C)(C)COC(=O)[CH]c1ccncc1,C[Si](C)(C)COC(=O)[CH-]c1ccncc1,57.1
C[Si](C)(C)[CH]C(=O)OCB(O)O,C[Si](C)(C)[CH-]C(=O)OCB(O)O,60.2
C[Si](C)(C)CC(=O)OCB([O])O,C[Si](C)(C)CC(=O)OCB([O-])O,78.2